# Conformers (calculated, gas phase, atoms numbered as in the SMILES, hydrogens last, ±0.1 kcal/mol)

## CC[C@]12CCCC[C@@]1(N(C)C)CCO2

conformer	shape	ΔE (kcal/mol)
1	C1-C2-C3-C4 -59°; C7-C8-N9-C10 -58°; C2 on C3 equatorial; O14 on C3 axial; N9 on C8 axial; C12 on C8 equatorial	0.00
2	C1-C2-C3-C4 -55°; C7-C8-N9-C10 173°; C2 on C3 axial; O14 on C3 equatorial; N9 on C8 equatorial; C12 on C8 axial	0.48
3	C1-C2-C3-C4 52°; C7-C8-N9-C10 72°; C2 on C3 equatorial; O14 on C3 axial; N9 on C8 axial; C12 on C8 equatorial	1.67
4	C1-C2-C3-C4 64°; C7-C8-N9-C10 168°; C2 on C3 axial; O14 on C3 equatorial; N9 on C8 equatorial; C12 on C8 axial	2.41
5	C1-C2-C3-C4 -63°; C7-C8-N9-C10 -60°	3.64

## CC[C@]12CCCC[C@]1(NC(C)=O)CC[C@H]2O

conformer	shape	ΔE (kcal/mol)
1	C1-C2-C3-C4 -48°; C7-C8-N9-C10 -65°; C8-N9-C10-C11 -169°; C14-C15-O16-H39 -170°; C2 on C3 axial; C15 on C3 equatorial; N9 on C8 axial; C13 on C8 equatorial; hydrogen bond N9-H···O16 2.02 Å	0.00
2	C1-C2-C3-C4 -48°; C7-C8-N9-C10 -64°; C8-N9-C10-C11 -174°; C14-C15-O16-H39 -62°; C2 on C3 axial; C15 on C3 equatorial; N9 on C8 axial; C13 on C8 equatorial; hydrogen bond N9-H···O16 2.02 Å	0.67
3	C1-C2-C3-C4 -175°; C7-C8-N9-C10 -63°; C8-N9-C10-C11 -170°; C14-C15-O16-H39 -172°; C2 on C3 axial; C15 on C3 equatorial; N9 on C8 axial; C13 on C8 equatorial; hydrogen bond N9-H···O16 2.06 Å	3.93
4	C1-C2-C3-C4 -48°; C7-C8-N9-C10 -67°; C8-N9-C10-C11 18°; C14-C15-O16-H39 -55°; C2 on C3 axial; C15 on C3 equatorial; N9 on C8 axial; C13 on C8 equatorial; hydrogen bond N9-H···O16 2.01 Å	6.04

## CC[C@]12CCCC[C@]1(NC(C)=O)CC[C@@H]2O

conformer	shape	ΔE (kcal/mol)
1	C1-C2-C3-C4 -41°; C7-C8-N9-C10 -63°; C8-N9-C10-C11 174°; C14-C15-O16-H39 65°; C2 on C3 axial; C15 on C3 equatorial; N9 on C8 axial; C13 on C8 equatorial	0.00
2	C1-C2-C3-C4 -41°; C7-C8-N9-C10 -62°; C8-N9-C10-C11 174°; C14-C15-O16-H39 65°; C2 on C3 axial; C15 on C3 equatorial; N9 on C8 axial; C13 on C8 equatorial	0.23
3	C1-C2-C3-C4 178°; C7-C8-N9-C10 -63°; C8-N9-C10-C11 177°; C14-C15-O16-H39 67°; C2 on C3 axial; C15 on C3 equatorial; N9 on C8 axial; C13 on C8 equatorial	3.23
4	C1-C2-C3-C4 175°; C7-C8-N9-C10 -63°; C8-N9-C10-C11 179°; C14-C15-O16-H39 -51°; C2 on C3 axial; C15 on C3 equatorial; N9 on C8 axial; C13 on C8 equatorial	3.72
5	C1-C2-C3-C4 -40°; C7-C8-N9-C10 -61°; C8-N9-C10-C11 -8°; C14-C15-O16-H39 161°; C2 on C3 axial; C15 on C3 equatorial; N9 on C8 axial; C13 on C8 equatorial	4.88

## CC[C@]12CCCC[C@@]1(NC(C)=O)CC[C@H]2O

conformer	shape	ΔE (kcal/mol)
1	C1-C2-C3-C4 -44°; C7-C8-N9-C10 61°; C8-N9-C10-C11 -174°; C14-C15-O16-H39 -60°; C2 on C3 axial; C15 on C3 equatorial; N9 on C8 equatorial; C13 on C8 axial	0.00
2	C1-C2-C3-C4 -46°; C7-C8-N9-C10 153°; C8-N9-C10-C11 -176°; C14-C15-O16-H39 -138°; C2 on C3 axial; C15 on C3 equatorial; N9 on C8 equatorial; C13 on C8 axial	0.95
3	C1-C2-C3-C4 58°; C7-C8-N9-C10 159°; C8-N9-C10-C11 178°; C14-C15-O16-H39 -148°; C2 on C3 axial; C15 on C3 equatorial; N9 on C8 equatorial; C13 on C8 axial	2.31
4	C1-C2-C3-C4 -53°; C7-C8-N9-C10 169°; C8-N9-C10-C11 -175°; C14-C15-O16-H39 -69°	2.98
5	C1-C2-C3-C4 48°; C7-C8-N9-C10 -45°; C8-N9-C10-C11 178°; C14-C15-O16-H39 58°; C2 on C3 axial; C15 on C3 equatorial; N9 on C8 equatorial; C13 on C8 axial	3.18

## CC[C@]12CCCC[C@H]1C[C@@H](/C=C/c1ncc(Cl)nn1)CC2

conformer	shape	ΔE (kcal/mol)
1	C1-C2-C3-C4 -56°; C9-C10-C11-C12 -120°; C11-C12-C13-N14 0°; C2 on C3 axial; C21 on C3 equatorial; C9 on C8 axial; C2 on C3 equatorial; C4 on C3 axial; C7 on C8 equatorial; C11 on C10 equatorial	0.00
2	C1-C2-C3-C4 169°; C9-C10-C11-C12 -116°; C11-C12-C13-N14 1°; C2 on C3 axial; C21 on C3 equatorial; C9 on C8 axial; C2 on C3 equatorial; C4 on C3 axial; C7 on C8 equatorial; C11 on C10 equatorial	0.28
3	C1-C2-C3-C4 -58°; C9-C10-C11-C12 1°; C11-C12-C13-N14 -1°; C2 on C3 axial; C21 on C3 equatorial; C9 on C8 axial; C2 on C3 equatorial; C4 on C3 axial; C7 on C8 equatorial; C11 on C10 equatorial	0.31
4	C1-C2-C3-C4 -58°; C9-C10-C11-C12 -120°; C11-C12-C13-N14 179°; C2 on C3 axial; C21 on C3 equatorial; C9 on C8 axial; C2 on C3 equatorial; C4 on C3 axial; C7 on C8 equatorial; C11 on C10 equatorial	0.61

## CC[C@]12CCCC[C@@H]1C[C@H](/C=C/c1ncc(Cl)nn1)CC2

conformer	shape	ΔE (kcal/mol)
1	C1-C2-C3-C4 -61°; C9-C10-C11-C12 120°; C11-C12-C13-N14 1°; C2 on C3 axial; C21 on C3 equatorial; C9 on C8 equatorial; C2 on C3 axial; C4 on C3 equatorial; C7 on C8 equatorial; C11 on C10 equatorial	0.00
2	C1-C2-C3-C4 -62°; C9-C10-C11-C12 -122°; C11-C12-C13-N14 2°; C2 on C3 axial; C21 on C3 equatorial; C9 on C8 equatorial; C2 on C3 axial; C4 on C3 equatorial; C7 on C8 equatorial; C11 on C10 equatorial	0.32
3	C1-C2-C3-C4 -62°; C9-C10-C11-C12 120°; C11-C12-C13-N14 -177°; C2 on C3 axial; C21 on C3 equatorial; C9 on C8 equatorial; C2 on C3 axial; C4 on C3 equatorial; C7 on C8 equatorial; C11 on C10 equatorial	0.63
4	C1-C2-C3-C4 -62°; C9-C10-C11-C12 -122°; C11-C12-C13-N14 -179°; C2 on C3 axial; C21 on C3 equatorial; C9 on C8 equatorial; C2 on C3 axial; C4 on C3 equatorial; C7 on C8 equatorial; C11 on C10 equatorial	0.96
5	C1-C2-C3-C4 -159°; C9-C10-C11-C12 121°; C11-C12-C13-N14 1°; C2 on C3 axial; C21 on C3 equatorial; C9 on C8 equatorial; C2 on C3 axial; C4 on C3 equatorial; C7 on C8 equatorial; C11 on C10 equatorial	4.85